**Geometry and vibrations, calculated (isolated molecules, Å, at the energy minimum)**

**CC(C)(C)c1c(S(C)(=O)=O)noc1Br, C8H12BrNO3S**

26
C8H12BrNO3S
C 0.10 2.04 -1.92
C 0.14 -2.98 2.30
H -2.03 -0.03 -0.18
H -1.16 2.81 0.34
O -1.52 -2.47 0.36
C 0.69 -1.09 0.35
C 0.79 0.10 -0.46
H -0.68 -3.42 2.86
H -0.69 1.46 1.39
S -0.66 -1.78 1.28
H 0.28 1.45 -2.81
H -2.33 1.27 -1.31
H -0.73 2.71 -2.11
C -1.61 0.50 -1.03
N 1.80 -1.78 0.40
H 0.84 -2.47 2.96
O 2.70 -1.09 -0.37
C -0.27 1.16 -0.72
C 2.09 0.00 -0.86
H 0.98 2.65 -1.72
O -1.20 -0.75 2.11
Br 3.22 1.03 -1.91
C -0.40 2.05 0.52
H -1.53 -0.20 -1.86
H 0.54 2.55 0.73
H 0.63 -3.71 1.67

Harmonic vibrations (cm^-1): 39, 63, 68, 140, 148, 162, 195, 219, 219, 234, 255, 267, 288, 326, 331, 344, 371, 394, 403, 414, 481, 496, 538, 596, 619, 642, 736, 782, 844, 951, 958, 962, 969, 981, 983, 1004, 1058, 1064, 1090, 1175, 1190, 1248, 1250, 1276, 1357, 1366, 1380, 1406, 1409, 1438, 1449, 1452, 1459, 1485, 1495, 1497, 1514, 1521, 1531, 1595, 3033, 3041, 3045, 3068, 3106, 3112, 3118, 3138, 3140, 3160, 3173, 3198
Zero-point energy: 523.1 kJ/mol
Entropy at 298.15 K (vibrations below 60 cm^-1 counted as 60): 512.2 J/(mol K)
Rotational constants (GHz): 0.836, 0.308, 0.249

**O=C(Oc1ccccc1)c1cc(CCO)c2ncccc2c1, C18H15NO3**

37
C18H15NO3
C -2.31 -1.35 -0.17
H 6.87 3.07 -0.31
H -5.17 1.22 1.82
H -3.70 0.45 2.41
C 3.51 1.22 -0.26
N -3.44 -2.11 -0.18
C 4.29 1.16 -1.40
C -0.01 0.24 -0.11
H 5.44 3.14 1.71
C -2.44 0.05 0.07
C 5.51 1.83 -1.41
H -4.47 0.42 -0.52
C -3.78 0.71 0.27
C -4.45 0.43 1.62
H -4.26 -3.96 -0.42
H -2.10 -5.11 -0.88
H -1.34 1.87 0.26
C 3.90 1.92 0.87
H -4.73 -1.39 1.02
H 1.09 -1.55 -0.52
C 5.12 2.59 0.84
C 5.93 2.55 -0.29
O 1.09 2.34 0.12
C -1.29 0.81 0.09
H 0.00 -3.76 -0.84
H 6.13 1.79 -2.29
O -5.16 -0.79 1.65
C 0.12 -1.11 -0.36
O 2.32 0.48 -0.26
H 3.27 1.95 1.74
C -2.11 -4.05 -0.68
C 1.16 1.15 -0.06
C -0.96 -3.31 -0.66
C -3.33 -3.40 -0.42
H -3.62 1.79 0.19
C -1.04 -1.92 -0.40
H 3.95 0.60 -2.25

Harmonic vibrations (cm^-1): 18, 21, 32, 47, 66, 92, 106, 139, 150, 190, 204, 236, 260, 278, 317, 366, 402, 418, 423, 455, 492, 497, 508, 526, 545, 586, 596, 607, 622, 625, 661, 699, 722, 754, 769, 806, 811, 828, 841, 850, 870, 894, 920, 922, 939, 943, 976, 981, 982, 1002, 1003, 1021, 1044, 1054, 1069, 1095, 1096, 1109, 1119, 1154, 1173, 1184, 1203, 1226, 1238, 1248, 1263, 1273, 1305, 1324, 1349, 1351, 1372, 1387, 1408, 1416, 1454, 1477, 1491, 1493, 1502, 1527, 1530, 1539, 1628, 1640, 1644, 1649, 1665, 1795, 2995, 3045, 3074, 3098, 3171, 3185, 3188, 3196, 3196, 3206, 3207, 3213, 3214, 3219, 3629
Zero-point energy: 767.7 kJ/mol
Entropy at 298.15 K (vibrations below 60 cm^-1 counted as 60): 576.6 J/(mol K)
Rotational constants (GHz): 0.680, 0.125, 0.109